Computed deprotonation enthalpies (gas phase, 298.15 K, machine-learned potential, ±0.03 eV)

CC(=O)C1CC(S(C)(=O)=O)Cc2cnncc21

ion formed,atom,deprotonation enthalpy (eV)
CC(=O)[C-]1CC(S(C)(=O)=O)Cc2cnncc21,C,14.385
[CH2-]C(=O)C1CC(S(C)(=O)=O)Cc2cnncc21,C,14.880
CC(=O)C1C[C-](S(C)(=O)=O)Cc2cnncc21,C,15.231
[CH2-]S(=O)(=O)C1Cc2cnncc2C(C(C)=O)C1,C,15.361

CC(=O)C1CC1(Nc1nncc2nnnc(C(F)(F)F)c12)P(C)C

ion formed,atom,deprotonation enthalpy (eV)
CC(=O)C1CC1([N-]c1nncc2nnnc(C(F)(F)F)c12)P(C)C,N,14.063
CC(=O)[C-]1CC1(Nc1nncc2nnnc(C(F)(F)F)c12)P(C)C,C,15.409